# Enthalpies of isomers, calculated (gas phase, 298.15 K)

## C6H7F3O2 (±0.9 kJ/mol)

isomer	ΔH relative to the lowest isomer listed (kJ/mol)
CC(=O)C/C(O)=C\C(F)(F)F	0
CC(=O)C/C(O)=C/C(F)(F)F	5

## C5H10OS (±0.7 kJ/mol)

isomer	ΔH relative to the lowest isomer listed (kJ/mol)
CS[C@@H]1C[C@H]1CO	0
CS[C@@H]1C[C@@H]1CO	2

## C10H20N2O3S (±1.1 kJ/mol)

isomer	ΔH relative to the lowest isomer listed (kJ/mol)
C[C@@]12CCC[C@@H]1[C@H](N)CCO[C@H]2S(N)(=O)=O	0
C[C@@]12CCC[C@@H]1[C@@H](N)CCO[C@@H]2S(N)(=O)=O	0
C[C@@]12CCC[C@@H]1[C@@H](N)CCO[C@H]2S(N)(=O)=O	4
C[C@@]12CCC[C@H]1[C@@H](N)CCO[C@@H]2S(N)(=O)=O	20

## C7H5NO3 (±2 kJ/mol)

isomer	ΔH relative to the lowest isomer listed (kJ/mol)
COC(=O)c1cocc1C#N	0
CC(=O)Oc1ccc(C#N)o1	3
CC(=O)Oc1cocc1C#N	7

## C4H6F2O (±0.7 kJ/mol)

isomer	ΔH relative to the lowest isomer listed (kJ/mol)
CO/C=C/C(F)F	0
CO/C=C\C(F)F	11

## C15H20ClNO3 (±1.3 kJ/mol)

isomer	ΔH relative to the lowest isomer listed (kJ/mol)
COc1cc(N(C=O)[C@@H]2CCC[C@@H]3C[C@H](Cl)C[C@H]32)co1	0
COc1cc(N(C=O)[C@@H]2CCC[C@@H]3C[C@@H](Cl)C[C@H]32)co1	14
COc1cc(N(C=O)[C@@H]2CCC[C@@H]3C[C@@H](Cl)C[C@@H]32)co1	15
COc1cc(N(C=O)[C@@H]2CCC[C@@H]3C[C@H](Cl)C[C@@H]32)co1	23